**Enthalpies of isomers (computed, isolated molecules, 298.15 K, machine-learned potential, ±0.013 eV)**

C13H18O3S:

isomer: ΔH relative to the lowest isomer listed (eV)
COC(=O)[C@@H]1CCC[C@@H](SCc2ccoc2)C1: 0.008
COC(=O)[C@@H]1CCC[C@H](SCc2ccoc2)C1: 0.000

C15H24BN3O3SSi:

C[Si](C)(CB(O)O)[C@@H]1C[C@H]2CC[C@@H]2[C@H](C(=O)Nc2ccncn2)S1: 0.083
C[Si](C)(CB(O)O)[C@@H]1C[C@@H]2CC[C@H]2[C@@H](C(=O)Nc2ccncn2)S1: 0.026
C[Si](C)(CB(O)O)[C@@H]1C[C@@H]2CC[C@@H]2[C@@H](C(=O)Nc2ccncn2)S1: 0.022
C[Si](C)(CB(O)O)[C@@H]1C[C@@H]2CC[C@@H]2[C@H](C(=O)Nc2ccncn2)S1: 0.000

C15H20FP:

C=C[C@@H](C[C@H](C=C)P(C)C)c1ccc(F)cc1: 0.042
C=C[C@H](C[C@H](C=C)P(C)C)c1ccc(F)cc1: 0.000

C9H18N2:

C1CC[C@@H]2NCNCC[C@@H]2C1: 0.055
C1CC[C@@H]2NCNCC[C@H]2C1: 0.000

C14H15F3N2O4:

COc1cc(O/C=N\C2CC2)c(C(N)=O)c(C(F)(F)F)c1OC: 0.103
COc1cc(O/C=N/C2CC2)c(C(N)=O)c(C(F)(F)F)c1OC: 0.000

C13H15ClF3N3O2S:

O/N=C\[C@@]1(Nc2ncc(Cl)cc2OC(F)(F)F)CCCCCS1: 0.108
O/N=C/[C@@]1(Nc2ncc(Cl)cc2OC(F)(F)F)CCCCCS1: 0.000